Relaxed molecules: computed positions (nm); atoms in the order of the SMILES, hydrogens last

C=C[C@H](N/C=C\c1ccccc1)C(F)F:

C1: at (-0.0091, 0.1361, 0.4156)
C2: at (-0.0588, 0.1586, 0.2943)
C3: at (-0.1064, 0.0500, 0.2027)
N4: at (-0.0413, 0.0591, 0.0727)
C5: at (0.0976, 0.0501, 0.0708)
C6: at (0.1740, 0.0037, -0.0298)
C7: at (0.1279, -0.0507, -0.1578)
C8: at (0.2025, -0.1520, -0.2197)
C9: at (0.1623, -0.2072, -0.3404)
C10: at (0.0466, -0.1617, -0.4031)
C11: at (-0.0271, -0.0596, -0.3444)
C12: at (0.0131, -0.0044, -0.2233)
C13: at (-0.2552, 0.0658, 0.1783)
F14: at (-0.3235, 0.0434, 0.2928)
F15: at (-0.2968, -0.0275, 0.0881)
H16: at (0.0230, 0.2172, 0.4792)
H17: at (0.0003, 0.0354, 0.4543)
H18: at (-0.0664, 0.2597, 0.2556)
H19: at (-0.0923, -0.0475, 0.2510)
H20: at (-0.0855, -0.0011, 0.0045)
H21: at (0.1454, 0.0869, 0.1605)
H22: at (0.2807, 0.0028, -0.0123)
H23: at (0.2925, -0.1878, -0.1713)
H24: at (0.2213, -0.2856, -0.3857)
H25: at (0.0151, -0.2047, -0.4972)
H26: at (-0.1158, -0.0218, -0.3933)
H27: at (-0.0426, 0.0785, -0.1817)
H28: at (-0.2820, 0.1642, 0.1397)

C=C/C=C(\C(=O)c1ccccc1)C1CCC1:

C1: at (0.0309, -0.1095, -0.3618)
C2: at (-0.0150, -0.0925, -0.2371)
C3: at (-0.0283, 0.0388, -0.1762)
C4: at (-0.0741, 0.0653, -0.0526)
C5: at (-0.1220, -0.0411, 0.0416)
O6: at (-0.2354, -0.0347, 0.0855)
C7: at (-0.0291, -0.1491, 0.0862)
C8: at (0.1085, -0.1415, 0.0651)
C9: at (0.1921, -0.2422, 0.1122)
C10: at (0.1382, -0.3512, 0.1796)
C11: at (0.0008, -0.3593, 0.2010)
C12: at (-0.0825, -0.2583, 0.1552)
C13: at (-0.0926, 0.2039, 0.0001)
C14: at (-0.0128, 0.2470, 0.1261)
C15: at (-0.0063, 0.3887, 0.0654)
C16: at (-0.0331, 0.3257, -0.0731)
H17: at (0.0395, -0.2078, -0.4057)
H18: at (0.0603, -0.0248, -0.4224)
H19: at (-0.0443, -0.1791, -0.1792)
H20: at (-0.0021, 0.1229, -0.2397)
H21: at (0.1500, -0.0570, 0.0118)
H22: at (0.2987, -0.2357, 0.0960)
H23: at (0.2031, -0.4297, 0.2157)
H24: at (-0.0409, -0.4440, 0.2535)
H25: at (-0.1893, -0.2617, 0.1716)
H26: at (-0.1989, 0.2198, 0.0195)
H27: at (-0.0603, 0.2339, 0.2231)
H28: at (0.0856, 0.2001, 0.1272)
H29: at (0.0857, 0.4452, 0.0785)
H30: at (-0.0906, 0.4493, 0.0981)
H31: at (-0.0966, 0.3792, -0.1433)
H32: at (0.0609, 0.2997, -0.1219)

Nc1ccc([C@H](Cl)COc2ccccc2)cc1:

N1: at (-0.2628, -0.3022, 0.3019)
C2: at (-0.1848, -0.1906, 0.2714)
C3: at (-0.0469, -0.1924, 0.2917)
C4: at (0.0307, -0.0829, 0.2559)
C5: at (-0.0267, 0.0302, 0.1990)
C6: at (0.0593, 0.1455, 0.1575)
Cl7: at (0.0072, 0.2983, 0.2376)
C8: at (0.0568, 0.1725, 0.0082)
O9: at (0.1124, 0.0581, -0.0533)
C10: at (0.1183, 0.0573, -0.1894)
C11: at (0.1746, -0.0571, -0.2464)
C12: at (0.1854, -0.0672, -0.3841)
C13: at (0.1402, 0.0359, -0.4665)
C14: at (0.0842, 0.1489, -0.4090)
C15: at (0.0727, 0.1607, -0.2705)
C16: at (-0.1647, 0.0316, 0.1790)
C17: at (-0.2429, -0.0769, 0.2144)
H18: at (-0.3598, -0.2817, 0.3189)
H19: at (-0.2245, -0.3618, 0.3733)
H20: at (-0.0003, -0.2798, 0.3355)
H21: at (0.1376, -0.0861, 0.2722)
H22: at (0.1620, 0.1288, 0.1892)
H23: at (-0.0461, 0.1888, -0.0248)
H24: at (0.1160, 0.2614, -0.0150)
H25: at (0.2088, -0.1360, -0.1812)
H26: at (0.2292, -0.1560, -0.4275)
H27: at (0.1488, 0.0277, -0.5738)
H28: at (0.0485, 0.2295, -0.4715)
H29: at (0.0288, 0.2496, -0.2280)
H30: at (-0.2120, 0.1195, 0.1371)
H31: at (-0.3499, -0.0741, 0.1983)

C=CC(C=C)OC#N:

C1: at (-0.1225, -0.1848, -0.0855)
C2: at (-0.1418, -0.0835, -0.0016)
C3: at (-0.0348, 0.0125, 0.0391)
C4: at (0.0830, 0.0199, -0.0515)
C5: at (0.2082, 0.0121, -0.0069)
O6: at (-0.1025, 0.1445, 0.0421)
C7: at (-0.0322, 0.2364, 0.0993)
N8: at (0.0292, 0.3199, 0.1514)
H9: at (-0.2025, -0.2534, -0.1088)
H10: at (-0.0264, -0.2023, -0.1320)
H11: at (-0.2382, -0.0675, 0.0451)
H12: at (-0.0027, -0.0071, 0.1417)
H13: at (0.0616, 0.0353, -0.1566)
H14: at (0.2293, -0.0018, 0.0983)
H15: at (0.2924, 0.0197, -0.0741)